Reaction thermochemistry, computed (isolated molecules, 298.15 K, from a machine-learned potential, ±0.9 kcal/mol)

reaction	ΔH (kcal/mol)	Gibbs energy of reaction (kcal/mol)
Cc1ccc(CC(=S)OCC(C)C)cc1 + chlorine, ClCl → Cc1ccc(CC(=S)OCC(C)C)cc1Cl + hydrogen chloride, Cl	-30.5	-29.3
Cc1ccc(CC(=S)OCC(C)C)cc1 + chlorine, ClCl → CC(C)COC(=S)Cc1ccc(CCl)cc1 + hydrogen chloride, Cl	-27.2	-26.3
Cc1ccc(CC(=S)OCC(C)C)cc1 + nitric acid, O[N+](=O)[O-] → Cc1ccc(CC(=S)OCC(C)C)cc1[N+](=O)[O-] + water, O	-29.0	-26.6
Cc1ccc(CC(=S)OCC(C)C)cc1 + nitric acid, O[N+](=O)[O-] → Cc1ccc(CC(=S)OCC(C)C)c([N+](=O)[O-])c1 + water, O	-28.4	-26.4
Cc1ccc(COC(=S)CC2CC2)cc1 + methane, C → CC(=S)OCc1ccc(C)cc1 + methylcyclopropane, CC1CC1	2.9	-0.3
Cc1ccc(COC(=S)CC2CC2)cc1 + hydrogen, [H][H] → Cc1ccc(COC(=S)CC(C)C)cc1	-38.5	-30.4
Cc1ccc(COC(=S)CC2CC2)cc1 + nitric acid, O[N+](=O)[O-] → Cc1ccc(COC(=S)CC2CC2)c([N+](=O)[O-])c1 + water, O	-29.2	-27.0
Cc1ccc(COC(=S)CC2CC2)cc1 + chlorine, ClCl → Cc1ccc(COC(=S)CC2CC2)c(Cl)c1 + hydrogen chloride, Cl	-29.9	-29.2
FC(F)(F)CC(=S)OCCCl + chlorine, ClCl → FC(F)(F)CC(=S)OCC(Cl)Cl + hydrogen chloride, Cl	-25.7	-24.7
FC(F)(F)CC(=S)OCCCl → C=COC(=S)CC(F)(F)F + hydrogen chloride, Cl	14.7	3.7
FC(F)(F)CC(=S)OCCCl + methane, C → CCC(F)(F)F + S=COCCCl	3.7	1.3
FC(F)(F)CC(=S)OCCCl + chlorine, ClCl → FC(F)(F)C(Cl)C(=S)OCCCl + hydrogen chloride, Cl	-21.7	-21.3
FC(F)(F)COC(=S)COc1ccccc1 + methane, C → CC(=S)OCC(F)(F)F + anisole, COc1ccccc1	1.6	-2.1
FC(F)(F)COC(=S)COc1ccccc1 + chlorine, ClCl → FC(F)(F)C(Cl)OC(=S)COc1ccccc1 + hydrogen chloride, Cl	-24.9	-23.9
FC(F)(F)COC(=S)COc1ccccc1 + methane, C → CCOC(=S)COc1ccccc1 + fluoroform, FC(F)F	2.6	0.5
FC(F)(F)COC(=S)COc1ccccc1 + chlorine, ClCl → FC(F)(F)COC(=S)C(Cl)Oc1ccccc1 + hydrogen chloride, Cl	-27.7	-27.4
FC(F)(F)COC(=S)Cc1ccc(Cl)cc1 + chlorine, ClCl → FC(F)(F)COC(=S)Cc1ccc(Cl)cc1Cl + hydrogen chloride, Cl	-28.8	-27.8
FC(F)(F)COC(=S)Cc1ccc(Cl)cc1 + chlorine, ClCl → FC(F)(F)COC(=S)Cc1ccc(Cl)c(Cl)c1 + hydrogen chloride, Cl	-27.1	-26.2
FC(F)(F)COC(=S)Cc1ccc(Cl)cc1 + chlorine, ClCl → FC(F)(F)COC(=S)C(Cl)c1ccc(Cl)cc1 + hydrogen chloride, Cl	-25.3	-24.6
FC(F)(F)COC(=S)Cc1ccc(Cl)cc1 + methane, C → CC(=S)OCC(F)(F)F + Cc1ccc(Cl)cc1	2.0	-2.2
FC(F)(F)c1ccc(CC(=S)OC[SiH3])cc1 + chlorine, ClCl → FC(F)(F)c1ccc(C(Cl)C(=S)OC[SiH3])cc1 + hydrogen chloride, Cl	-25.6	-24.9
FC(F)(F)c1ccc(CC(=S)OC[SiH3])cc1 + nitric acid, O[N+](=O)[O-] → O=[N+]([O-])c1cc(C(F)(F)F)ccc1CC(=S)OC[SiH3] + water, O	-25.6	-23.5
FC(F)(F)c1ccc(CC(=S)OC[SiH3])cc1 + methane, C → CC(=S)OC[SiH3] + Cc1ccc(C(F)(F)F)cc1	1.9	-2.3
FC(F)(F)c1ccc(CC(=S)OC[SiH3])cc1 + chlorine, ClCl → FC(F)(F)c1ccc(CC(=S)OC[SiH3])c(Cl)c1 + hydrogen chloride, Cl	-28.3	-27.3
FCCC(=S)OCOc1ccccc1 + methane, C → CCC(=S)OCOc1ccccc1 + fluoromethane, CF	5.3	3.7
FCCC(=S)OCOc1ccccc1 + chlorine, ClCl → FCCC(=S)OCOc1ccccc1Cl + hydrogen chloride, Cl	-26.0	-25.5
FCCC(=S)OCOc1ccccc1 + chlorine, ClCl → FCC(Cl)C(=S)OCOc1ccccc1 + hydrogen chloride, Cl	-26.0	-25.2
FCCC(=S)OCOc1ccccc1 + methane, C → CCCF + S=COCOc1ccccc1	8.5	5.9
Fc1ccc(CC(=S)OCc2ccco2)cc1 + nitric acid, O[N+](=O)[O-] → O=[N+]([O-])c1coc(COC(=S)Cc2ccc(F)cc2)c1 + water, O	-26.7	-24.8
Fc1ccc(CC(=S)OCc2ccco2)cc1 + chlorine, ClCl → Fc1ccc(C(Cl)C(=S)OCc2ccco2)cc1 + hydrogen chloride, Cl	-26.1	-25.4
Fc1ccc(CC(=S)OCc2ccco2)cc1 + chlorine, ClCl → Fc1ccc(CC(=S)OCc2cc(Cl)co2)cc1 + hydrogen chloride, Cl	-25.8	-25.0
Fc1ccc(CC(=S)OCc2ccco2)cc1 + nitric acid, O[N+](=O)[O-] → O=[N+]([O-])c1ccoc1COC(=S)Cc1ccc(F)cc1 + water, O	-26.6	-24.6